Calculated positions (Å) and forces (kcal/mol/Å, ±0.2), a distorted molecule. Atoms in the order of the SMILES, hydrogens last

**CS(=O)(=O)[C@H](CC1CC1)C(=O)O**

Energy above the relaxed shape: 12.5 kcal/mol

Positions:
C1 0.050 2.197 -1.900
S2 0.538 0.551 -2.324
O3 1.890 0.596 -2.759
O4 -0.469 -0.017 -3.166
C5 0.541 -0.361 -0.789
C6 -0.847 -0.308 -0.101
C7 -0.922 -1.277 1.027
C8 -0.382 -0.910 2.406
C9 -1.906 -1.095 2.165
C10 1.613 0.145 0.069
O11 1.620 1.245 0.685
O12 2.615 -0.805 0.253
H13 0.687 2.538 -1.161
H14 0.159 2.725 -2.817
H15 -0.975 2.175 -1.615
H16 0.743 -1.412 -1.089
H17 -1.598 -0.443 -0.824
H18 -0.949 0.693 0.325
H19 -0.803 -2.341 0.704
H20 0.101 -1.688 2.978
H21 0.036 0.070 2.509
H22 -2.421 -1.897 2.583
H23 -2.475 -0.129 2.108
H24 3.293 -0.349 0.730

Forces:
C1 -14.7 -33.4 -22.9
S2 -10.7 2.4 -3.8
O3 19.6 0.8 -6.8
O4 -3.6 -2.4 0.6
C5 -32.9 -21.2 -10.1
C6 33.8 23.8 24.1
C7 -3.1 -44.3 13.3
C8 -27.3 -22.6 -16.1
C9 31.1 75.9 -23.4
C10 45.7 40.4 75.9
O11 0.7 -76.1 -51.2
O12 -45.4 26.7 -22.9
H13 26.5 19.1 33.8
H14 3.5 12.2 -16.6
H15 -16.6 1.9 7.8
H16 1.8 16.4 0.1
H17 -22.6 -8.3 -22.2
H18 -2.9 2.3 -2.3
H19 1.8 22.2 9.2
H20 1.2 1.0 -2.0
H21 -2.5 8.2 3.4
H22 -12.2 -28.2 12.1
H23 11.1 -26.2 4.8
H24 17.8 9.2 15.4

Bond to hydrogen, length, relaxed length, force on H away from its neighbour:
C1–H13 1.034 1.087 46.8
C1–H14 1.064 1.088 20.7
C1–H15 1.064 1.086 18.0
C5–H16 1.111 1.091 -15.2
C6–H17 1.051 1.092 32.5
C6–H18 1.093 1.092 1.5
C7–H19 1.118 1.082 -23.6
C8–H20 1.080 1.079 -1.2
C8–H21 1.070 1.081 6.9
C9–H22 1.041 1.079 32.6
C9–H23 1.123 1.080 -28.4
O12–H24 0.946 0.966 25.0